A distorted molecule: calculated positions (Å), displacements from the relaxed shape (Å), forces (eV/Å, ±0.009) and work on the way back, half of force times distance (eV); atoms in the order of the SMILES, hydrogens last

**O=C[C@H]1CC[C@@H]1[SiH3]**

Positions:
O1 -1.662 -0.076 -2.276
C2 -1.575 -0.826 -1.334
C3 -0.792 -0.554 -0.084
C4 0.545 -1.352 -0.106
C5 1.261 -0.066 -0.570
C6 0.021 0.762 -0.120
Si7 0.213 1.582 1.543
H8 -2.067 -1.817 -1.363
H9 -1.439 -0.752 0.774
H10 0.590 -2.218 -0.765
H11 0.840 -1.653 0.896
H12 1.410 -0.028 -1.866
H13 2.217 0.155 -0.098
H14 -0.348 1.472 -0.861
H15 -1.079 2.120 2.015
H16 0.690 0.582 2.525
H17 1.201 2.677 1.471

Displacements:
O1 0.000 0.000 0.000
C2 0.000 0.000 0.000
C3 0.000 0.000 0.000
C4 0.000 0.000 0.000
C5 0.000 0.000 0.000
C6 0.000 0.000 0.000
Si7 0.000 0.000 0.000
H8 0.000 0.000 0.000
H9 0.000 0.000 0.000
H10 0.000 0.000 0.000
H11 0.000 0.000 0.000
H12 0.025 0.007 -0.216
H13 0.000 0.000 0.000
H14 0.000 0.000 0.000
H15 0.000 0.000 0.000
H16 0.000 0.000 0.000
H17 0.000 0.000 0.000

Forces:
O1 -0.012 0.017 -0.009
C2 -0.008 -0.031 -0.007
C3 0.037 0.001 0.010
C4 -0.019 0.020 -0.210
C5 0.277 0.115 -3.375
C6 0.041 -0.060 -0.194
Si7 0.024 0.015 0.025
H8 0.009 0.017 0.003
H9 -0.002 0.003 0.005
H10 -0.006 0.001 0.024
H11 0.039 0.016 0.028
H12 -0.404 -0.124 3.903
H13 0.031 0.010 -0.212
H14 -0.008 0.012 0.020
H15 -0.004 -0.008 -0.009
H16 0.005 -0.003 0.002
H17 0.001 -0.002 -0.003

Work:
O1 0.000
C2 0.000
C3 0.000
C4 0.000
C5 0.000
C6 0.000
Si7 0.000
H8 0.000
H9 0.000
H10 0.000
H11 0.000
H12 0.427
H13 0.000
H14 0.000
H15 0.000
H16 0.000
H17 0.000

Sum of the work: 0.427 eV. Energy above the relaxed shape: 0.525 eV